Effects of one substituent, computed (isolated molecules, 298.15 K, from a machine-learned potential, ±0.5 kcal/mol)

Addition of methanol to the carbonyl group with CO:

| substituent | molecule | product | reaction enthalpy (kcal/mol) |
| --- | --- | --- | --- |
| carboxy | O=C(O)CC(=O)C(=O)O | COC(O)(CC(=O)O)C(=O)O | -16.0 |
| 4-pyridyl | O=C(O)CC(=O)c1ccncc1 | COC(O)(CC(=O)O)c1ccncc1 | -13.8 |
| propargyl | C#CCC(=O)CC(=O)O | C#CCC(O)(CC(=O)O)OC | -13.7 |
| 4-(trifluoromethyl)phenyl | O=C(O)CC(=O)c1ccc(C(F)(F)F)cc1 | COC(O)(CC(=O)O)c1ccc(C(F)(F)F)cc1 | -13.2 |
| fluoromethyl | O=C(O)CC(=O)CF | COC(O)(CF)CC(=O)O | -13.0 |
| hydroxymethyl | O=C(O)CC(=O)CO | COC(O)(CO)CC(=O)O | -11.9 |
| cyclopropyl | O=C(O)CC(=O)C1CC1 | COC(O)(CC(=O)O)C1CC1 | -10.1 |
| 4-methoxyphenyl | COc1ccc(C(=O)CC(=O)O)cc1 | COc1ccc(C(O)(CC(=O)O)OC)cc1 | -9.9 |
| dimethylphosphino | CP(C)C(=O)CC(=O)O | COC(O)(CC(=O)O)P(C)C | -9.9 |
| trimethylsilyl | C[Si](C)(C)C(=O)CC(=O)O | COC(O)(CC(=O)O)[Si](C)(C)C | -9.9 |
| 2-thienyl | O=C(O)CC(=O)c1cccs1 | COC(O)(CC(=O)O)c1cccs1 | -9.7 |
| 4-aminophenyl | Nc1ccc(C(=O)CC(=O)O)cc1 | COC(O)(CC(=O)O)c1ccc(N)cc1 | -8.9 |

Bond dissociation enthalpy:

| substituent | molecule | product | bond dissociation enthalpy (kcal/mol) |
| --- | --- | --- | --- |
| methoxy | COCOC(=O)C(O)OC(C)=O | COCO[C]=O + CC(=O)O[CH]O | 86.4 |
| dimethylamino | CC(=O)OC(O)C(=O)OCN(C)C | CC(=O)O[CH]O + CN(C)CO[C]=O | 86.7 |
| bromo | CC(=O)OC(O)C(=O)OCBr | CC(=O)O[CH]O + O=[C]OCBr | 88.0 |
| ethyl | CCCOC(=O)C(O)OC(C)=O | CCCO[C]=O + CC(=O)O[CH]O | 88.2 |
| cyclopropyl | CC(=O)OC(O)C(=O)OCC1CC1 | CC(=O)O[CH]O + O=[C]OCC1CC1 | 88.4 |
| aminomethyl | CC(=O)OC(O)C(=O)OCCN | CC(=O)O[CH]O + NCCO[C]=O | 88.4 |
| trifluoromethyl | CC(=O)OC(O)C(=O)OCC(F)(F)F | CC(=O)O[CH]O + O=[C]OCC(F)(F)F | 88.8 |
| formyl | CC(=O)OC(O)C(=O)OCC=O | CC(=O)O[CH]O + O=[C]OCC=O | 89.3 |
| cyano | CC(=O)OC(O)C(=O)OCC#N | CC(=O)O[CH]O + N#CCO[C]=O | 89.6 |
| hydroxymethyl | CC(=O)OC(O)C(=O)OCCO | CC(=O)O[CH]O + O=[C]OCCO | 89.8 |
| nitro | CC(=O)OC(O)C(=O)OC[N+](=O)[O-] | CC(=O)O[CH]O + O=[C]OC[N+](=O)[O-] | 90.2 |
| carbamoyl | CC(=O)OC(O)C(=O)OCC(N)=O | CC(=O)O[CH]O + NC(=O)CO[C]=O | 90.4 |

| substituent | molecule | product | bond dissociation enthalpy (kcal/mol) |
| --- | --- | --- | --- |
| bromo | C=CCC(C)CBr | C=CC[C](C)CBr + [H] | 93.3 |
| mercapto | C=CCC(C)CS | C=CC[C](C)CS + [H] | 95.5 |
| chloro | C=CCC(C)CCl | C=CC[C](C)CCl + [H] | 95.6 |
| isopropyl | C=CCC(C)CC(C)C | C=CC[C](C)CC(C)C + [H] | 96.6 |
| trifluoromethyl | C=CCC(C)CC(F)(F)F | C=CC[C](C)CC(F)(F)F + [H] | 96.8 |
| ethyl | C=CCC(C)CCC | C=CC[C](C)CCC + [H] | 97.1 |
| H | C=CCC(C)C | C=CC[C](C)C + [H] | 97.3 |
| methyl | C=CCC(C)CC | C=CC[C](C)CC + [H] | 97.3 |
| hydroxy | C=CCC(C)CO | C=CC[C](C)CO + [H] | 97.4 |
| fluoro | C=CCC(C)CF | C=CC[C](C)CF + [H] | 97.6 |
| methoxycarbonyl | C=CCC(C)CC(=O)OC | C=CC[C](C)CC(=O)OC + [H] | 97.9 |
| carboxy | C=CCC(C)CC(=O)O | C=CC[C](C)CC(=O)O + [H] | 98.0 |